Computed electron affinities of radicals (gas phase, 298.15 K, ±0.8 kcal/mol)

radical	anion	electron affinity (kcal/mol)
[CH2]C(=O)C(=C)C1CCC1	C=C(C([CH2-])=O)C1CCC1	45.5
[CH2]C(=O)C(=C)c1cocc1OCC(Cn1cnnn1)OC(F)(F)F	C=C(C([CH2-])=O)c1cocc1OCC(Cn1cnnn1)OC(F)(F)F	67.0
C=C(C(C)C)C1(F)CC([N]N)CC1(SC)S(=O)(=O)c1ncccn1	C=C(C(C)C)C1(F)CC([N-]N)CC1(SC)S(=O)(=O)c1ncccn1	16.7
C=C(C(C)C)C1(F)CC(N[NH])CC1(SC)S(=O)(=O)c1ncccn1	C=C(C(C)C)C1(F)CC(N[NH-])CC1(SC)S(=O)(=O)c1ncccn1	27.3